# Interaction energies, computed (isolated molecules, molecules kept rigid in the shapes that they have in contact, zero with the same shapes far apart, machine-learned potential, ±0.4 kJ/mol)

## OCC/C=C/P and c1ccoc1, P···C

| distance (Å) | energy (kJ/mol) |
| --- | --- |
| 3.17 | -18 |
| 3.37 | -23 |
| 3.57 | -24 |
| 3.77 | -24 |
| 3.97 | -22 |
| 4.27 | -18 |
| 4.57 | -15 |
| 5.07 | -10 |
| 5.57 | -6 |
| 6.57 | -3 |
| 7.57 | -1 |
| 9.57 | 0 |

## CBr and N#Cc1ccccc1, Br···H

| distance (Å) | energy (kJ/mol) |
| --- | --- |
| 2.57 | -9 |
| 2.77 | -16 |
| 2.97 | -17 |
| 3.17 | -16 |
| 3.37 | -14 |
| 3.67 | -11 |
| 3.97 | -9 |
| 4.47 | -6 |
| 4.97 | -4 |
| 5.97 | -2 |
| 6.97 | -1 |
| 8.97 | 0 |

## C#CNC(N)=S and C1CCOC1, H···O

| distance (Å) | energy (kJ/mol) |
| --- | --- |
| 1.46 | -11 |
| 1.66 | -32 |
| 1.86 | -36 |
| 2.06 | -34 |
| 2.26 | -29 |
| 2.56 | -22 |
| 2.86 | -16 |
| 3.36 | -9 |
| 3.86 | -6 |
| 4.86 | -2 |
| 5.86 | -1 |
| 7.86 | 0 |